Distorted molecules: calculated positions (nm) and forces (kJ/mol/nm, ±9); atoms in the order of the SMILES, hydrogens last

**NC[C@@H](CC=O)Cc1ccc([N+](=O)[O-])cc1**

Energy above the relaxed shape: 28.5 kJ/mol

{"atoms": ["N", "C", "C", "C", "C", "O", "C", "C", "C", "C", "C", "N", "O", "O", "C", "C", "H", "H", "H", "H", "H", "H", "H", "H", "H", "H", "H", "H", "H", "H"],
 "positions": [[0.0851, -0.3015, 0.0333], [0.0219, -0.2027, 0.1202], [-0.1031, -0.1448, 0.0618], [-0.1754, -0.0541, 0.1574], [-0.3159, -0.0232, 0.1147], [-0.354, 0.085, 0.0767], [-0.0934, -0.0949, -0.0808], [-0.0001, 0.0229, -0.0882], [0.1365, 0.003, -0.1099], [0.2245, 0.1101, -0.1153], [0.1738, 0.2381, -0.099], [0.266, 0.352, -0.1049], [0.2186, 0.4641, -0.093], [0.3848, 0.3281, -0.1213], [0.0389, 0.2619, -0.0781], [-0.0476, 0.1535, -0.0727], [0.0309, -0.387, 0.0321], [0.1765, -0.3261, 0.0689], [0.0019, -0.2401, 0.2213], [0.0902, -0.1182, 0.1305], [-0.1762, -0.2403, 0.0512], [-0.1183, 0.0384, 0.1635], [-0.1798, -0.0992, 0.2569], [-0.3858, -0.1088, 0.1171], [-0.0559, -0.174, -0.1456], [-0.1916, -0.0653, -0.1182], [0.1732, -0.098, -0.1225], [0.3301, 0.0962, -0.1323], [0.0037, 0.3632, -0.0666], [-0.1532, 0.1704, -0.056]],
 "forces": [[-114.0, 23.0, -28.0], [854.0, 442.0, 245.0], [-2991.0, -3805.0, -523.0], [386.0, 810.0, 274.0], [-14.0, -36.0, -161.0], [24.0, -35.0, 37.0], [481.0, 682.0, -241.0], [41.0, 202.0, -332.0], [12.0, -9.0, 7.0], [14.0, -3.0, 9.0], [-22.0, 0.0, -10.0], [39.0, -5.0, -5.0], [-5.0, 9.0, 4.0], [-23.0, 7.0, 2.0], [12.0, -1.0, 28.0], [40.0, -23.0, -5.0], [-23.0, 27.0, -11.0], [-32.0, 36.0, 12.0], [-100.0, 51.0, -74.0], [350.0, -102.0, 155.0], [1227.0, 1602.0, 176.0], [-163.0, 248.0, 239.0], [49.0, -55.0, -55.0], [-1.0, -9.0, 19.0], [-10.0, -42.0, 134.0], [-5.0, -37.0, 118.0], [2.0, 0.0, -8.0], [0.0, 2.0, -1.0], [-5.0, 10.0, -4.0], [-22.0, 8.0, -1.0]]}

**CC(C)CC(=O)/N=C/c1ccccc1**

Energy above the relaxed shape: 16.1 kJ/mol

{"atoms": ["C", "C", "C", "C", "C", "O", "N", "C", "C", "C", "C", "C", "C", "C", "H", "H", "H", "H", "H", "H", "H", "H", "H", "H", "H", "H", "H", "H", "H"],
 "positions": [[-0.2516, -0.2029, -0.1917], [-0.3155, -0.1197, -0.0812], [-0.4166, -0.2025, -0.0031], [-0.2098, -0.0644, 0.0132], [-0.1189, 0.0387, -0.0484], [-0.1416, 0.0964, -0.1522], [-0.0059, 0.068, 0.0323], [0.1039, 0.0849, -0.0307], [0.2289, 0.1204, 0.0365], [0.3438, 0.1394, -0.0402], [0.4638, 0.1743, 0.0207], [0.469, 0.1902, 0.1586], [0.3544, 0.1712, 0.2358], [0.2347, 0.1363, 0.1752], [-0.3275, -0.2416, -0.2597], [-0.1809, -0.1442, -0.2499], [-0.1988, -0.2884, -0.1489], [-0.3667, -0.0349, -0.1272], [-0.4661, -0.1431, 0.0738], [-0.3675, -0.2867, 0.0459], [-0.4933, -0.2428, -0.0693], [-0.1476, -0.1446, 0.0542], [-0.2557, -0.0158, 0.0999], [0.108, 0.0736, -0.1394], [0.3386, 0.1271, -0.1476], [0.5526, 0.1891, -0.0391], [0.5622, 0.2174, 0.2063], [0.3589, 0.1836, 0.343], [0.1359, 0.1193, 0.239]],
 "forces": [[-23.0, -21.0, 7.0], [5.0, 17.0, -1.0], [-9.0, -30.0, -9.0], [21.0, 7.0, 3.0], [9.0, -4.0, 11.0], [-14.0, 6.0, -15.0], [-25.0, -15.0, -10.0], [9.0, 7.0, -8.0], [-106.0, -20.0, 25.0], [-13.0, -2.0, 42.0], [23.0, 1.0, -36.0], [20.0, 10.0, -2.0], [-89.0, -9.0, 70.0], [-2039.0, -349.0, 1388.0], [4.0, 6.0, -1.0], [9.0, 14.0, -11.0], [8.0, -7.0, 4.0], [1.0, 2.0, 1.0], [0.0, 11.0, 6.0], [-2.0, 2.0, 1.0], [5.0, 8.0, 3.0], [-8.0, 1.0, 3.0], [-2.0, -8.0, -6.0], [1.0, 0.0, 8.0], [1.0, -3.0, -10.0], [-10.0, 1.0, 10.0], [-24.0, -10.0, -4.0], [8.0, 0.0, 5.0], [2239.0, 386.0, -1475.0]]}

**CC(=O)C[C@@H](C#N)CC(N)=O**

Energy above the relaxed shape: 113.7 kJ/mol

{"atoms": ["C", "C", "O", "C", "C", "C", "N", "C", "C", "N", "O", "H", "H", "H", "H", "H", "H", "H", "H", "H", "H"],
 "positions": [[-0.0523, 0.2684, -0.1024], [0.0371, 0.1488, -0.1152], [0.0679, 0.1091, -0.2092], [0.083, 0.085, 0.0147], [0.1155, -0.0632, -0.004], [0.1686, -0.1193, 0.1206], [0.205, -0.1665, 0.2197], [-0.0062, -0.1463, -0.05], [-0.127, -0.1199, 0.0373], [-0.1434, -0.2035, 0.1426], [-0.2026, -0.0269, 0.0145], [-0.0643, 0.3171, -0.1986], [-0.0126, 0.3383, -0.0287], [-0.149, 0.2333, -0.0659], [0.0072, 0.0992, 0.0916], [0.1725, 0.1386, 0.0474], [0.1924, -0.0725, -0.0807], [0.0204, -0.2519, -0.0504], [-0.0316, -0.1159, -0.1512], [-0.2145, -0.1803, 0.2097], [-0.0703, -0.2665, 0.1704]],
 "forces": [[-367.0, 487.0, 538.0], [-4884.0, 6270.0, 14749.0], [5296.0, -6820.0, -16213.0], [-20.0, 43.0, 914.0], [-28.0, 30.0, 0.0], [21.0, 1.0, -19.0], [-5.0, -4.0, -1.0], [5.0, 10.0, -24.0], [-26.0, 55.0, -11.0], [25.0, -43.0, 14.0], [11.0, -37.0, -13.0], [23.0, -9.0, -19.0], [-62.0, 46.0, -14.0], [-10.0, 47.0, 1.0], [52.0, -38.0, 64.0], [-15.0, -20.0, 18.0], [12.0, -17.0, 2.0], [-3.0, -8.0, -11.0], [-9.0, -20.0, 22.0], [-2.0, 5.0, 8.0], [-16.0, 23.0, -6.0]]}

**COC(=O)[C@@H]1CC[C@H](OC(C)=O)C1**

Energy above the relaxed shape: 135.8 kJ/mol

{"atoms": ["C", "O", "C", "O", "C", "C", "C", "C", "O", "C", "C", "O", "C", "H", "H", "H", "H", "H", "H", "H", "H", "H", "H", "H", "H", "H", "H"],
 "positions": [[-0.1225, 0.335, -0.0567], [-0.0634, 0.2622, 0.045], [-0.0807, 0.1245, 0.0335], [-0.1517, 0.0769, -0.0509], [-0.0085, 0.0546, 0.1407], [0.1563, 0.0629, 0.1189], [0.1967, -0.0807, 0.1238], [0.0752, -0.1604, 0.0758], [0.0694, -0.1334, -0.0679], [-0.0247, -0.2071, -0.1356], [-0.0392, -0.1603, -0.2701], [-0.0928, -0.2992, -0.0898], [-0.0449, -0.098, 0.1423], [-0.0924, 0.4481, -0.0454], [-0.2239, 0.3305, -0.0615], [-0.0835, 0.3116, -0.1611], [-0.0393, 0.1046, 0.2362], [0.1627, 0.1136, 0.0183], [0.1934, 0.1322, 0.1984], [0.2781, -0.1086, 0.0649], [0.2179, -0.1172, 0.2355], [0.0778, -0.2746, 0.0976], [0.0611, -0.1471, -0.3262], [-0.0929, -0.0682, -0.2674], [-0.0941, -0.2284, -0.3375], [-0.0459, -0.1362, 0.2534], [-0.1413, -0.1195, 0.0965]],
 "forces": [[3311.0, 3300.0, -2350.0], [404.0, -1590.0, 410.0], [-561.0, 1610.0, -265.0], [154.0, -30.0, -142.0], [685.0, -681.0, 1338.0], [-2600.0, 1898.0, -79.0], [-819.0, -1569.0, 2869.0], [-135.0, -1743.0, -28.0], [-788.0, -1224.0, 353.0], [-616.0, -1813.0, 1952.0], [1425.0, -67.0, -3761.0], [1522.0, 1648.0, -59.0], [576.0, 534.0, 2223.0], [-520.0, -2128.0, 238.0], [-2836.0, -417.0, 203.0], [-314.0, -211.0, 1301.0], [429.0, -379.0, -742.0], [586.0, -710.0, 1012.0], [77.0, -777.0, -807.0], [1471.0, -162.0, -794.0], [-357.0, 875.0, -2212.0], [238.0, 1876.0, -678.0], [-1369.0, 186.0, 1215.0], [-150.0, 839.0, -73.0], [22.0, 82.0, 829.0], [-70.0, 701.0, -1950.0], [238.0, -50.0, -3.0]]}

**C=C(C=O)CO/C=C/c1ccc(OC)cc1**

Energy above the relaxed shape: 225.5 kJ/mol

{"atoms": ["C", "C", "C", "O", "C", "O", "C", "C", "C", "C", "C", "C", "O", "C", "C", "C", "H", "H", "H", "H", "H", "H", "H", "H", "H", "H", "H", "H", "H", "H"],
 "positions": [[-0.0731, -0.075, 0.5394], [0.0142, -0.1298, 0.4544], [0.1112, -0.2283, 0.5054], [0.1939, -0.2827, 0.4356], [0.0227, -0.0996, 0.3083], [-0.0754, -0.0039, 0.2749], [-0.0819, 0.031, 0.1439], [-0.0045, -0.0139, 0.0442], [-0.0191, 0.0288, -0.0955], [-0.1377, 0.0827, -0.1473], [-0.1463, 0.1237, -0.279], [-0.0365, 0.1107, -0.3642], [-0.0605, 0.1666, -0.5303], [0.0545, 0.1397, -0.5803], [0.0815, 0.0555, -0.3158], [0.0886, 0.0151, -0.1826], [-0.0716, -0.1035, 0.6438], [-0.1459, -0.0023, 0.507], [0.1039, -0.2502, 0.6133], [0.1227, -0.0624, 0.284], [0.0076, -0.1914, 0.2507], [-0.1603, 0.1036, 0.1283], [0.0761, -0.0831, 0.0646], [-0.2254, 0.0907, -0.0844], [-0.2382, 0.1646, -0.3188], [0.1408, 0.1968, -0.5455], [0.0827, 0.0349, -0.5916], [0.0213, 0.1788, -0.6758], [0.1679, 0.0431, -0.3794], [0.1813, -0.0272, -0.1458]],
 "forces": [[17.0, -12.0, 2.0], [-1.0, 0.0, 13.0], [-7.0, -2.0, -2.0], [1.0, 4.0, -8.0], [39.0, -53.0, 30.0], [-26.0, 67.0, -154.0], [1.0, -30.0, 88.0], [3.0, -6.0, -20.0], [-115.0, 58.0, -18.0], [37.0, -61.0, 188.0], [31.0, 240.0, -906.0], [-1393.0, 945.0, -1557.0], [-3503.0, -1279.0, 8879.0], [3334.0, 61.0, -4352.0], [-119.0, 302.0, -948.0], [-13.0, 9.0, 13.0], [1.0, 5.0, -9.0], [-10.0, 6.0, -6.0], [-2.0, 4.0, 3.0], [-10.0, 3.0, 1.0], [4.0, 4.0, 1.0], [-6.0, 4.0, 0.0], [8.0, -3.0, -1.0], [9.0, 8.0, -28.0], [-4.0, -7.0, 60.0], [54.0, 113.0, 243.0], [-53.0, -243.0, 147.0], [1699.0, -151.0, -1595.0], [33.0, -3.0, -18.0], [-6.0, 14.0, -46.0]]}

**O=[N+]([O-])c1ccc(C/C=C/c2ccncc2)cc1**

Energy above the relaxed shape: 854.2 kJ/mol

{"atoms": ["O", "N", "O", "C", "C", "C", "C", "C", "C", "C", "C", "C", "C", "N", "C", "C", "C", "C", "H", "H", "H", "H", "H", "H", "H", "H", "H", "H", "H", "H"],
 "positions": [[0.2172, -0.468, -0.2305], [0.1602, -0.4653, -0.1299], [0.1562, -0.5427, -0.0392], [0.0434, -0.347, -0.0925], [-0.0158, -0.3372, 0.0072], [-0.1186, -0.2411, 0.0167], [-0.1177, -0.1261, -0.0812], [-0.208, -0.0188, -0.0599], [-0.1514, 0.0935, -0.0124], [-0.022, 0.1135, 0.0312], [0.0307, 0.255, 0.0952], [-0.0524, 0.3333, 0.1387], [0.0177, 0.4603, 0.1926], [0.1427, 0.4625, 0.2063], [0.2166, 0.364, 0.1432], [0.175, 0.2572, 0.0882], [-0.0453, -0.1531, -0.2004], [0.0564, -0.2448, -0.2186], [-0.0148, -0.4233, 0.089], [-0.1717, -0.2222, 0.1102], [-0.304, -0.0532, -0.0069], [-0.2494, 0.0001, -0.1603], [-0.2334, 0.1854, 0.0181], [0.0451, 0.0306, 0.0101], [-0.1465, 0.3427, 0.1577], [-0.0413, 0.5202, 0.2505], [0.3299, 0.3931, 0.1448], [0.2295, 0.1629, 0.0624], [-0.0496, -0.0788, -0.2876], [0.1051, -0.2644, -0.298]],
 "forces": [[1985.0, 59.0, -3105.0], [-5045.0, 2407.0, 4263.0], [1256.0, -2306.0, 1059.0], [12142.0, 528.0, -18680.0], [-8654.0, -1886.0, 14048.0], [638.0, 4752.0, -1306.0], [966.0, -7115.0, 1945.0], [-4929.0, -3311.0, -2841.0], [1582.0, 8101.0, 4840.0], [-1789.0, 1473.0, -164.0], [3657.0, -11683.0, -5707.0], [1947.0, 9489.0, 3339.0], [-1826.0, -4588.0, -758.0], [2135.0, 739.0, -703.0], [5948.0, 5247.0, 2162.0], [-3057.0, -3519.0, -831.0], [1561.0, 2534.0, -2343.0], [-6445.0, -1261.0, 10126.0], [295.0, 1823.0, -1677.0], [-15.0, -375.0, -299.0], [1425.0, 476.0, -193.0], [-201.0, 354.0, -39.0], [2296.0, -2334.0, -1081.0], [422.0, 342.0, 301.0], [-5564.0, -647.0, 300.0], [-1296.0, 2063.0, 1055.0], [-1957.0, -821.0, 173.0], [-387.0, 1438.0, -123.0], [-430.0, -683.0, 1360.0], [3341.0, -1297.0, -5121.0]]}